Computed effects of one substituent (gas phase, 298.15 K, ±0.5 kcal/mol)

Bond dissociation enthalpy

substituent: molecule; product; bond dissociation enthalpy (kcal/mol)
methoxycarbonyl: COC(=O)CCCCC=[N+]=[N-]; COC(=O)CCC[CH]C=[N+]=[N-] + [H]; 73.4
bromo: [N-]=[N+]=CCCCCBr; [N-]=[N+]=C[CH]CCCBr + [H]; 73.3
methylthio: CSCCCCC=[N+]=[N-]; CSCCC[CH]C=[N+]=[N-] + [H]; 74.4
acetoxy: CC(=O)OCCCCC=[N+]=[N-]; CC(=O)OCCC[CH]C=[N+]=[N-] + [H]; 74.2
chloro: [N-]=[N+]=CCCCCCl; [N-]=[N+]=C[CH]CCCCl + [H]; 73.3
H: CCCCC=[N+]=[N-]; CCC[CH]C=[N+]=[N-] + [H]; 73.6
isopropyl: CC(C)CCCCC=[N+]=[N-]; CC(C)CCC[CH]C=[N+]=[N-] + [H]; 74.5
carboxy: [N-]=[N+]=CCCCCC(=O)O; [N-]=[N+]=C[CH]CCCC(=O)O + [H]; 73.7

acetyl: CC(=O)c1cccc(C(=O)OCBr)c1; CC(=O)c1cccc(C([O])=O)c1 + [CH2]Br; 86.9
carboxy: O=C(O)c1cccc(C(=O)OCBr)c1; [O]C(=O)c1cccc(C(=O)O)c1 + [CH2]Br; 87.1
hydroxy: O=C(OCBr)c1cccc(O)c1; [O]C(=O)c1cccc(O)c1 + [CH2]Br; 85.1
fluoro: O=C(OCBr)c1cccc(F)c1; [O]C(=O)c1cccc(F)c1 + [CH2]Br; 87.0
ethynyl: C#Cc1cccc(C(=O)OCBr)c1; C#Cc1cccc(C([O])=O)c1 + [CH2]Br; 86.9
H: O=C(OCBr)c1ccccc1; [O]C(=O)c1ccccc1 + [CH2]Br; 86.6
nitro: O=C(OCBr)c1cccc([N+](=O)[O-])c1; [O]C(=O)c1cccc([N+](=O)[O-])c1 + [CH2]Br; 87.4
aminomethyl: NCc1cccc(C(=O)OCBr)c1; NCc1cccc(C([O])=O)c1 + [CH2]Br; 86.3
methoxy: COc1cccc(C(=O)OCBr)c1; COc1cccc(C([O])=O)c1 + [CH2]Br; 86.7
acetoxy: CC(=O)Oc1cccc(C(=O)OCBr)c1; CC(=O)Oc1cccc(C([O])=O)c1 + [CH2]Br; 86.9
dimethylamino: CN(C)c1cccc(C(=O)OCBr)c1; CN(C)c1cccc(C([O])=O)c1 + [CH2]Br; 86.4
hydroxymethyl: O=C(OCBr)c1cccc(CO)c1; [O]C(=O)c1cccc(CO)c1 + [CH2]Br; 85.0
methoxycarbonyl: COC(=O)c1cccc(C(=O)OCBr)c1; COC(=O)c1cccc(C([O])=O)c1 + [CH2]Br; 86.9
mercapto: O=C(OCBr)c1cccc(S)c1; [O]C(=O)c1cccc(S)c1 + [CH2]Br; 86.9
methyl: Cc1cccc(C(=O)OCBr)c1; Cc1cccc(C([O])=O)c1 + [CH2]Br; 86.5
carbamoyl: NC(=O)c1cccc(C(=O)OCBr)c1; NC(=O)c1cccc(C([O])=O)c1 + [CH2]Br; 87.2
cyclopropyl: O=C(OCBr)c1cccc(C2CC2)c1; [O]C(=O)c1cccc(C2CC2)c1 + [CH2]Br; 85.4
isopropyl: CC(C)c1cccc(C(=O)OCBr)c1; CC(C)c1cccc(C([O])=O)c1 + [CH2]Br; 86.4
formyl: O=Cc1cccc(C(=O)OCBr)c1; [O]C(=O)c1cccc(C=O)c1 + [CH2]Br; 86.9
benzyl: O=C(OCBr)c1cccc(Cc2ccccc2)c1; [O]C(=O)c1cccc(Cc2ccccc2)c1 + [CH2]Br; 86.5
chloro: O=C(OCBr)c1cccc(Cl)c1; [O]C(=O)c1cccc(Cl)c1 + [CH2]Br; 87.1
vinyl: C=Cc1cccc(C(=O)OCBr)c1; C=Cc1cccc(C([O])=O)c1 + [CH2]Br; 86.6
phenyl: O=C(OCBr)c1cccc(-c2ccccc2)c1; [O]C(=O)c1cccc(-c2ccccc2)c1 + [CH2]Br; 86.6
ethyl: CCc1cccc(C(=O)OCBr)c1; CCc1cccc(C([O])=O)c1 + [CH2]Br; 86.5
bromo: O=C(OCBr)c1cccc(Br)c1; [O]C(=O)c1cccc(Br)c1 + [CH2]Br; 87.0
cyano: N#Cc1cccc(C(=O)OCBr)c1; N#Cc1cccc(C([O])=O)c1 + [CH2]Br; 87.6
amino: Nc1cccc(C(=O)OCBr)c1; Nc1cccc(C([O])=O)c1 + [CH2]Br; 84.8
acetamido: CC(=O)Nc1cccc(C(=O)OCBr)c1; CC(=O)Nc1cccc(C([O])=O)c1 + [CH2]Br; 85.6
methylthio: CSc1cccc(C(=O)OCBr)c1; CSc1cccc(C([O])=O)c1 + [CH2]Br; 86.2
tert-butyl: CC(C)(C)c1cccc(C(=O)OCBr)c1; CC(C)(C)c1cccc(C([O])=O)c1 + [CH2]Br; 86.4
trifluoromethyl: O=C(OCBr)c1cccc(C(F)(F)F)c1; [O]C(=O)c1cccc(C(F)(F)F)c1 + [CH2]Br; 87.3
methylsulfonyl: CS(=O)(=O)c1cccc(C(=O)OCBr)c1; CS(=O)(=O)c1cccc(C([O])=O)c1 + [CH2]Br; 87.7

Proton affinity

substituent: molecule; product; proton affinity (kcal/mol)
amino: CC(=O)CC(N)=O; CC(=O)CC(N)=[OH+]; 214.1
benzyl: CC(=O)CC(=O)Cc1ccccc1; CC(=O)CC(=[OH+])Cc1ccccc1; 211.0
4-methoxyphenyl: COc1ccc(C(=O)CC(C)=O)cc1; COc1ccc(C(=[OH+])CC(C)=O)cc1; 220.9
mercapto: CC(=O)CC(=O)S; CC(=O)CC(=[OH+])S; 204.1
trimethylsilyl: CC(=O)CC(=O)[Si](C)(C)C; CC(=O)CC(=[OH+])[Si](C)(C)C; 212.6
methylthio: CSC(=O)CC(C)=O; CSC(=[OH+])CC(C)=O; 209.7
4-(trifluoromethyl)phenyl: CC(=O)CC(=O)c1ccc(C(F)(F)F)cc1; CC(=O)CC(=[OH+])c1ccc(C(F)(F)F)cc1; 208.6